Conformers, calculated (isolated molecules, atoms numbered as in the SMILES, hydrogens last, machine-learned potential, ±0.004 eV)

**C=C(CCl)CO/C=C/c1ccc(C#N)cc1**

conformer,shape,energy above the lowest (eV)
1,C1-C2-C3-Cl4 -117°; C1-C2-C5-O6 -125°; C2-C5-O6-C7 -178°; C5-O6-C7-C8 0°; C7-C8-C9-C10 -159°,0.000
2,C1-C2-C3-Cl4 111°; C1-C2-C5-O6 -11°; C2-C5-O6-C7 -80°; C5-O6-C7-C8 5°; C7-C8-C9-C10 22°,0.005
3,C1-C2-C3-Cl4 -117°; C1-C2-C5-O6 -123°; C2-C5-O6-C7 -92°; C5-O6-C7-C8 170°; C7-C8-C9-C10 -162°,0.040
4,C1-C2-C3-Cl4 -109°; C1-C2-C5-O6 -111°; C2-C5-O6-C7 -100°; C5-O6-C7-C8 6°; C7-C8-C9-C10 23°,0.053
5,C1-C2-C3-Cl4 -118°; C1-C2-C5-O6 -6°; C2-C5-O6-C7 -82°; C5-O6-C7-C8 8°; C7-C8-C9-C10 23°,0.053

**C=C(CCl)CO/C=C\c1ccc(C#N)cc1**

conformer,shape,energy above the lowest (eV)
1,C1-C2-C3-Cl4 122°; C1-C2-C5-O6 135°; C2-C5-O6-C7 -70°; C5-O6-C7-C8 151°; C7-C8-C9-C10 -174°,0.000
2,C1-C2-C3-Cl4 -120°; C1-C2-C5-O6 -131°; C2-C5-O6-C7 69°; C5-O6-C7-C8 -162°; C7-C8-C9-C10 180°,0.001
3,C1-C2-C3-Cl4 -117°; C1-C2-C5-O6 -125°; C2-C5-O6-C7 -167°; C5-O6-C7-C8 -175°; C7-C8-C9-C10 -178°,0.032
4,C1-C2-C3-Cl4 -118°; C1-C2-C5-O6 -124°; C2-C5-O6-C7 -157°; C5-O6-C7-C8 -173°; C7-C8-C9-C10 5°,0.032

**C=C(CCl)CO/C=C/c1ccc(C(F)(F)F)cc1**

conformer,shape,energy above the lowest (eV)
1,C1-C2-C3-Cl4 -117°; C1-C2-C5-O6 -125°; C2-C5-O6-C7 -178°; C5-O6-C7-C8 1°; C7-C8-C9-C10 -157°,0.000
2,C1-C2-C3-Cl4 -112°; C1-C2-C5-O6 9°; C2-C5-O6-C7 81°; C5-O6-C7-C8 -5°; C7-C8-C9-C10 171°,0.010
3,C1-C2-C3-Cl4 -115°; C1-C2-C5-O6 -138°; C2-C5-O6-C7 76°; C5-O6-C7-C8 -2°; C7-C8-C9-C10 158°,0.022
4,C1-C2-C3-Cl4 -2°; C1-C2-C5-O6 -123°; C2-C5-O6-C7 -179°; C5-O6-C7-C8 1°; C7-C8-C9-C10 -156°,0.053
5,C1-C2-C3-Cl4 -109°; C1-C2-C5-O6 -111°; C2-C5-O6-C7 -100°; C5-O6-C7-C8 6°; C7-C8-C9-C10 24°,0.054

**C=C(CCl)CO/C=C\c1ccc(C(F)(F)F)cc1**

conformer,shape,energy above the lowest (eV)
1,C1-C2-C3-Cl4 121°; C1-C2-C5-O6 132°; C2-C5-O6-C7 -69°; C5-O6-C7-C8 156°; C7-C8-C9-C10 -176°,0.000
2,C1-C2-C3-Cl4 -119°; C1-C2-C5-O6 -131°; C2-C5-O6-C7 69°; C5-O6-C7-C8 -165°; C7-C8-C9-C10 -179°,0.004
3,C1-C2-C3-Cl4 116°; C1-C2-C5-O6 123°; C2-C5-O6-C7 167°; C5-O6-C7-C8 173°; C7-C8-C9-C10 -3°,0.034
4,C1-C2-C3-Cl4 -119°; C1-C2-C5-O6 -126°; C2-C5-O6-C7 -158°; C5-O6-C7-C8 -178°; C7-C8-C9-C10 7°,0.035
5,C1-C2-C3-Cl4 -119°; C1-C2-C5-O6 -5°; C2-C5-O6-C7 -81°; C5-O6-C7-C8 167°; C7-C8-C9-C10 -179°,0.043